Bond dissociation enthalpies, calculated (isolated molecules, 298.15 K, some bonds left out, ±2 kJ/mol):

ClCBCOc1ccccc1

bond	radicals formed	bond dissociation enthalpy (kJ/mol)
C-H	ClCBCOc1cc[c]cc1 + hydrogen atom ([H])	476
C-H	ClCBCOc1[c]cccc1 + hydrogen atom ([H])	471
C-H	ClCBCOc1c[c]ccc1 + hydrogen atom ([H])	470
B-H	ClC[B]COc1ccccc1 + hydrogen atom ([H])	438
C-B	[CH2]Cl + [BH]COc1ccccc1	430
C-B	[BH]CCl + [CH2]Oc1ccccc1	419
C-O	[O]CBCCl + phenyl radical ([c]1ccccc1)	414
C-H	Cl[CH]BCOc1ccccc1 + hydrogen atom ([H])	368
C-H	ClCB[CH]Oc1ccccc1 + hydrogen atom ([H])	336
C-Cl	chlorine atom ([Cl]) + [CH2]BCOc1ccccc1	317
C-O	[CH2]BCCl + phenoxy radical ([O]c1ccccc1)	238

ClCBOc1ccccc1

bond	radicals formed	bond dissociation enthalpy (kJ/mol)
B-O	[BH]CCl + phenoxy radical ([O]c1ccccc1)	501
C-H	ClCBOc1[c]cccc1 + hydrogen atom ([H])	477
C-H	ClCBOc1cc[c]cc1 + hydrogen atom ([H])	475
C-H	ClCBOc1c[c]ccc1 + hydrogen atom ([H])	472
B-H	ClC[B]Oc1ccccc1 + hydrogen atom ([H])	437
C-B	[CH2]Cl + [BH]Oc1ccccc1	420
C-O	[O]BCCl + phenyl radical ([c]1ccccc1)	406
C-H	Cl[CH]BOc1ccccc1 + hydrogen atom ([H])	372
C-Cl	chlorine atom ([Cl]) + [CH2]BOc1ccccc1	320

ClCCBc1ccncc1

bond	radicals formed	bond dissociation enthalpy (kJ/mol)
C-B	[BH]CCCl + [c]1ccncc1	487
C-H	ClCCBc1[c]cncc1 + hydrogen atom ([H])	468
C-H	ClCCBc1c[c]ncc1 + hydrogen atom ([H])	449
B-H	ClCC[B]c1ccncc1 + hydrogen atom ([H])	438
C-B	[CH2]CCl + [BH]c1ccncc1	433
C-H	Cl[CH]CBc1ccncc1 + hydrogen atom ([H])	391
C-H	ClC[CH]Bc1ccncc1 + hydrogen atom ([H])	381
C-C	[CH2]Cl + [CH2]Bc1ccncc1	335

Clc1ccc(BCC2CCC2)cc1

bond	radicals formed	bond dissociation enthalpy (kJ/mol)
C-B	Clc1cc[c]cc1 + [BH]CC1CCC1	501
C-H	Clc1[c]cc(BCC2CCC2)cc1 + hydrogen atom ([H])	477
C-H	Clc1c[c]c(BCC2CCC2)cc1 + hydrogen atom ([H])	467
B-H	Clc1ccc([B]CC2CCC2)cc1 + hydrogen atom ([H])	440
C-B	[BH]c1ccc(Cl)cc1 + [CH2]C1CCC1	425
C-H	Clc1ccc(BCC2[CH]CC2)cc1 + hydrogen atom ([H])	420
C-H	Clc1ccc(BCC2C[CH]C2)cc1 + hydrogen atom ([H])	418
C-Cl	chlorine atom ([Cl]) + B(CC1CCC1)c1cc[c]cc1	405
C-H	Clc1ccc(BC[C]2CCC2)cc1 + hydrogen atom ([H])	375
C-H	Clc1ccc(B[CH]C2CCC2)cc1 + hydrogen atom ([H])	368
C-C	[CH2]Bc1ccc(Cl)cc1 + [CH]1CCC1	339

Clc1ccc(CBc2cccs2)cc1

bond	radicals formed	bond dissociation enthalpy (kJ/mol)
C-B	[BH]Cc1ccc(Cl)cc1 + [c]1cccs1	550
C-H	Clc1ccc(CBc2cc[c]s2)cc1 + hydrogen atom ([H])	488
C-H	Clc1ccc(CBc2c[c]cs2)cc1 + hydrogen atom ([H])	484
C-H	Clc1ccc(CBc2[c]ccs2)cc1 + hydrogen atom ([H])	481
C-H	Clc1[c]cc(CBc2cccs2)cc1 + hydrogen atom ([H])	478
C-H	Clc1c[c]c(CBc2cccs2)cc1 + hydrogen atom ([H])	472
B-H	Clc1ccc(C[B]c2cccs2)cc1 + hydrogen atom ([H])	436
C-Cl	chlorine atom ([Cl]) + B(Cc1cc[c]cc1)c1cccs1	407
C-C	Clc1cc[c]cc1 + [CH2]Bc1cccs1	404
C-B	[CH2]c1ccc(Cl)cc1 + [BH]c1cccs1	383
C-H	Clc1ccc([CH]Bc2cccs2)cc1 + hydrogen atom ([H])	356

FBCCF

bond	radicals formed	bond dissociation enthalpy (kJ/mol)
B-F	fluorine atom ([F]) + [BH]CCF	710
C-F	[CH2]CBF + fluorine atom ([F])	471
B-H	F[B]CCF + hydrogen atom ([H])	440
C-B	[BH]F + [CH2]CF	438
C-H	FBC[CH]F + hydrogen atom ([H])	414
C-H	FB[CH]CF + hydrogen atom ([H])	392
C-C	[CH2]BF + [CH2]F	356

FCBCCc1ccccc1

bond	radicals formed	bond dissociation enthalpy (kJ/mol)
C-H	FCBCCc1cc[c]cc1 + hydrogen atom ([H])	472
C-H	FCBCCc1c[c]ccc1 + hydrogen atom ([H])	471
C-H	FCBCCc1[c]cccc1 + hydrogen atom ([H])	470
C-B	[BH]CF + [CH2]Cc1ccccc1	436
B-H	FC[B]CCc1ccccc1 + hydrogen atom ([H])	435
C-F	fluorine atom ([F]) + [CH2]BCCc1ccccc1	431
C-B	[CH2]F + [BH]CCc1ccccc1	430
C-C	[CH2]CBCF + phenyl radical ([c]1ccccc1)	426
C-H	FCB[CH]Cc1ccccc1 + hydrogen atom ([H])	377
C-H	F[CH]BCCc1ccccc1 + hydrogen atom ([H])	364
C-H	FCBC[CH]c1ccccc1 + hydrogen atom ([H])	350
C-C	[CH2]BCF + benzyl radical ([CH2]c1ccccc1)	288

FCBCOC(F)(F)F

bond	radicals formed	bond dissociation enthalpy (kJ/mol)
C-F	FCBCO[C](F)F + fluorine atom ([F])	538
B-H	FC[B]COC(F)(F)F + hydrogen atom ([H])	442
C-B	[BH]CF + [CH2]OC(F)(F)F	433
C-B	[CH2]F + [BH]COC(F)(F)F	433
C-O	[O]CBCF + F[C](F)F	427
C-F	fluorine atom ([F]) + [CH2]BCOC(F)(F)F	422
C-O	[CH2]BCF + [O]C(F)(F)F	372
C-H	F[CH]BCOC(F)(F)F + hydrogen atom ([H])	359
C-H	FCB[CH]OC(F)(F)F + hydrogen atom ([H])	358